Calculated geometry (isolated molecules, Å, at the energy minimum)

17
C5H11N
C -0.6405 0.3856 2.1934
C -0.8612 0.0890 -0.7070
H 1.7188 1.1622 -0.4636
C -0.9340 -1.0030 0.3230
C 0.3700 -0.0873 -1.6005
H -0.5658 0.2643 3.2699
C 1.6698 0.1405 -0.8420
H 0.2758 0.8602 1.8374
H 0.3041 0.6082 -2.4378
H -1.0674 -2.0064 -0.0833
H -1.7638 0.0331 -1.3201
H 2.5363 -0.0201 -1.4812
H -1.4757 1.0556 1.9820
H 1.7509 -0.5347 0.0104
N -0.8351 -0.9276 1.5879
H 0.3602 -1.0925 -2.0282
H -0.8422 1.0730 -0.2405

Structure: CCC/C=N\C

14
C4H6BrNO2
C -0.1664 0.7843 0.7013
Br 2.4867 1.4587 -0.0870
N 1.3951 -1.0445 0.0174
H 0.0426 -2.1006 1.2522
C -0.8884 1.5161 -0.4059
C 0.3583 -2.0541 0.2088
H -1.4593 1.2763 -2.1697
H -0.8333 0.0056 1.0732
C 1.1186 0.1565 0.2305
H 0.0276 1.4987 1.4952
H -0.5107 -1.8471 -0.4162
H 0.7660 -3.0202 -0.0679
O -1.3479 2.6199 -0.3216
O -0.9888 0.7503 -1.5104

Structure: C/N=C(/Br)CC(=O)O